# Computed isomers of C10H18F2OS (gas phase, 298.15 K, ±3 kJ/mol)

{"isomer": "CCO[C@H]1CS[C@@H](C)[C@](C)(C(F)F)C1", "delta_h_relative_to_the_lowest_isomer_listed_kj_per_mol": 13.1}
{"isomer": "CO[C@]1(C(C)(F)F)CS[C@@H](C(C)C)C1", "delta_h_relative_to_the_lowest_isomer_listed_kj_per_mol": 0.0}